**Geometry, calculated (gas phase, Å, at the energy minimum)**

CP(C)[C@H]1CCCc2c(C(=O)Oc3cncs3)cccc21, C16H18NO2PS:

39
C16H18NO2PS
C -3.3281 -0.6701 -3.6622
P -1.6545 -0.6620 -2.8963
C -0.8766 0.5633 -4.0223
C -2.0312 0.4115 -1.4053
C -2.9596 -0.3330 -0.4461
C -2.2126 -1.4882 0.2020
C -1.0534 -0.9795 1.0477
C -0.2671 0.1481 0.4152
C 0.9569 0.5802 0.9675
C 1.5129 -0.0771 2.1746
O 0.9000 -0.6696 3.0234
O 2.8667 0.0777 2.2350
C 3.5680 -0.4302 3.2922
C 4.9208 -0.3011 3.3846
N 5.4814 -0.8664 4.4995
C 4.5573 -1.4139 5.2344
S 2.9419 -1.2967 4.6478
C 1.6585 1.6591 0.4278
C 1.1340 2.3569 -0.6473
C -0.0647 1.9397 -1.2028
C -0.7576 0.8306 -0.7107
H -3.2358 -1.0262 -4.6880
H -3.9918 -1.3524 -3.1348
H -3.7742 0.3267 -3.6756
H -1.4587 1.4840 -4.1021
H 0.1326 0.7999 -3.6919
H -0.8063 0.1085 -5.0103
H -2.5277 1.3113 -1.7840
H -3.8474 -0.6870 -0.9699
H -3.3016 0.3626 0.3260
H -1.8404 -2.1568 -0.5759
H -2.8822 -2.0725 0.8333
H -0.3852 -1.8012 1.3002
H -1.4327 -0.6161 2.0052
H 5.5359 0.1983 2.6541
H 4.7612 -1.9224 6.1640
H 2.5951 1.9596 0.8716
H 1.6520 3.2178 -1.0446
H -0.4858 2.4869 -2.0359

Rotational constants (GHz): 0.712, 0.114, 0.105

CP(C)[C@H]1CCN[C@H]1CN1CCc2[nH]ncc21, C12H21N4P:

38
C12H21N4P
C 1.9256 -0.1980 3.1809
P 0.9321 0.3254 1.7181
C 2.3265 0.6697 0.5737
C 0.4429 -1.3671 1.1526
C -0.4952 -2.0541 2.1673
C -1.4401 -2.9268 1.3052
N -1.0004 -2.8040 -0.0929
C -0.3280 -1.5039 -0.1774
C -1.3641 -0.4051 -0.3861
N -0.7108 0.8359 -0.7542
C -1.4986 2.0579 -0.4881
C -0.9029 3.1634 -1.3953
C -0.3866 2.2936 -2.4950
N 0.1582 2.3607 -3.7283
N 0.5649 1.1520 -4.1661
C 0.3058 0.3025 -3.1619
C -0.2936 0.9908 -2.0910
H 2.4806 0.6616 3.5569
H 2.6344 -0.9917 2.9336
H 1.2676 -0.5442 3.9769
H 3.0170 -0.1744 0.5155
H 2.8745 1.5412 0.9329
H 1.9409 0.8914 -0.4196
H 1.3598 -1.9606 1.0573
H -1.0631 -1.3150 2.7364
H 0.0703 -2.6472 2.8837
H -1.4373 -3.9735 1.6016
H -2.4663 -2.5693 1.3866
H -0.3150 -3.5247 -0.2789
H 0.3494 -1.5069 -1.0322
H -2.0890 -0.7307 -1.1426
H -1.9061 -0.2278 0.5459
H -1.4531 2.3000 0.5720
H -2.5445 1.8907 -0.7774
H -1.6555 3.8916 -1.6897
H -0.0880 3.6893 -0.8923
H 0.2377 3.1457 -4.3455
H 0.5500 -0.7384 -3.2828

Rotational constants (GHz): 0.686, 0.297, 0.257

CP(C)[C@H]1CCN[C@H]1NC(=O)N(c1nnn[nH]1)C(F)F, C9H16F2N7OP:

36
C9H16F2N7OP
C 1.1072 0.8271 -2.8259
P 1.5772 0.2485 -1.1482
C 3.2488 -0.4080 -1.5440
C 0.6611 -1.3604 -1.1088
C 1.2272 -2.3933 -0.1312
C 0.1127 -3.4282 -0.0965
N -1.0983 -2.6034 -0.0999
C -0.8214 -1.2996 -0.6808
N -1.0799 -0.2968 0.3507
C -1.4186 0.9481 0.0265
O -1.6306 1.3534 -1.1034
N -1.5516 1.8666 1.1237
C -1.2151 1.5959 2.4347
N -0.9326 0.4245 2.9613
N -0.6636 0.6643 4.2748
N -0.7808 1.9090 4.5510
N -1.1270 2.5239 3.3995
C -2.0103 3.1663 0.7990
F -1.0854 4.1040 1.1473
F -3.1133 3.4729 1.5270
H 1.2843 0.0590 -3.5812
H 0.0562 1.1097 -2.8257
H 1.6985 1.7080 -3.0751
H 3.2249 -1.1274 -2.3650
H 3.6902 -0.8779 -0.6669
H 3.8865 0.4278 -1.8308
H 0.6848 -1.7969 -2.1144
H 1.3645 -1.9483 0.8575
H 2.1765 -2.8121 -0.4560
H 0.1435 -4.0559 0.7924
H 0.1822 -4.0736 -0.9785
H -1.8997 -3.0536 -0.5099
H -1.4680 -1.0568 -1.5219
H -0.9553 -0.5582 1.3224
H -1.2566 3.5195 3.3567
H -2.2184 3.2219 -0.2604

Rotational constants (GHz): 0.456, 0.211, 0.184

CP(C)[C@H]1CCN[C@@H]1NC(=O)N(c1nnn[nH]1)C(F)F, C9H16F2N7OP:

36
C9H16F2N7OP
C -1.2666 -2.4890 -1.4119
P -0.0351 -1.8511 -2.6161
C 1.1901 -3.2182 -2.5364
C 0.8342 -0.6402 -1.5280
C 2.1473 -0.1161 -2.1410
C 2.1484 1.3589 -1.7621
N 0.7335 1.6842 -1.9161
C -0.0242 0.6269 -1.2877
N -0.2305 0.8586 0.1477
C -1.4419 0.7685 0.7012
O -2.4768 0.4838 0.1303
N -1.4952 1.0467 2.1161
C -0.4230 1.4144 2.9026
N 0.8463 1.4472 2.5558
N 1.5226 1.8717 3.6596
N 0.7236 2.0845 4.6363
N -0.5181 1.8059 4.1821
C -2.7650 0.9134 2.7317
F -3.1393 2.0886 3.3080
F -2.7031 0.0233 3.7539
H -1.9776 -1.7023 -1.1581
H -0.7893 -2.8458 -0.4967
H -1.8198 -3.3111 -1.8647
H 1.4665 -3.4538 -1.5068
H 2.0861 -2.9482 -3.0938
H 0.7644 -4.1080 -2.9988
H 1.0314 -1.1137 -0.5625
H 3.0170 -0.6536 -1.7695
H 2.1201 -0.2041 -3.2283
H 2.7531 1.9715 -2.4272
H 2.5199 1.4948 -0.7367
H 0.4729 2.6004 -1.5804
H -1.0208 0.5582 -1.7186
H 0.5676 1.0394 0.7486
H -1.3251 1.9096 4.7723
H -3.4934 0.6047 1.9950

Rotational constants (GHz): 0.507, 0.178, 0.153

CP(C)[C@H]1CCN[C@]2(CCO)CCC[C@H]12, C12H24NOP:

39
C12H24NOP
C -3.2564 0.8566 0.2924
P -2.6023 -0.5790 -0.6513
C -3.2266 -0.1485 -2.3254
C -0.8032 -0.1312 -0.8316
C -0.5201 1.3124 -1.2369
C 0.9704 1.5258 -1.4194
N 1.6461 1.2504 -0.1570
C 1.4551 -0.1072 0.3743
C 2.1298 -0.1379 1.7564
C 1.4606 0.6905 2.8426
O 1.3458 2.0600 2.5099
C 2.0429 -1.2451 -0.4826
C 1.2280 -2.4996 -0.1098
C 0.0181 -1.9943 0.7113
C -0.0409 -0.4842 0.4592
H -3.0894 1.8103 -0.2078
H -2.8033 0.8897 1.2831
H -4.3288 0.7156 0.4253
H -4.2991 -0.3388 -2.3559
H -2.7543 -0.7937 -3.0662
H -3.0525 0.8932 -2.5957
H -0.4480 -0.7909 -1.6351
H -0.8702 1.9914 -0.4563
H -1.0383 1.5695 -2.1614
H 1.1783 2.5612 -1.6897
H 1.3280 0.8934 -2.2426
H 2.6401 1.4267 -0.2477
H 3.1586 0.2124 1.6231
H 2.1985 -1.1715 2.1029
H 0.4748 0.2713 3.0745
H 2.0531 0.6231 3.7562
H 1.2988 2.0986 1.5408
H 1.9281 -1.0156 -1.5417
H 3.1107 -1.3606 -0.2921
H 1.8223 -3.2060 0.4675
H 0.8995 -3.0260 -1.0048
H 0.1731 -2.1845 1.7736
H -0.9108 -2.4870 0.4325
H -0.5163 0.0496 1.2853

Rotational constants (GHz): 0.769, 0.391, 0.360

CP(C)[C@H]1CCN[C@@]2(CCO)CCC[C@@H]12, C12H24NOP:

39
C12H24NOP
C 0.8952 -1.7749 2.6265
P 0.2654 -2.4824 1.0499
C 1.7963 -3.3469 0.5127
C 0.3913 -0.9853 -0.0347
C 0.2324 -1.3850 -1.5107
C -0.2226 -0.2022 -2.3706
N 0.2252 1.0472 -1.7608
C -0.5108 1.3725 -0.5208
C 0.2410 2.5055 0.1846
C 1.6450 2.1630 0.6608
O 2.5292 1.8534 -0.3984
C -1.9827 1.7894 -0.7711
C -2.8080 1.0343 0.2691
C -2.0891 -0.3084 0.3576
C -0.6100 0.0957 0.3736
H 1.8145 -1.2048 2.4777
H 1.0941 -2.5885 3.3238
H 0.1437 -1.1290 3.0788
H 2.6580 -2.6764 0.5070
H 1.9953 -4.1748 1.1926
H 1.6612 -3.7612 -0.4851
H 1.3968 -0.5737 0.0984
H 1.1895 -1.7583 -1.8742
H -0.4876 -2.2012 -1.6129
H 0.2087 -0.2685 -3.3681
H -1.3120 -0.2280 -2.4915
H 0.1042 1.8127 -2.4144
H -0.3540 2.8229 1.0460
H 0.3000 3.3614 -0.4955
H 2.0636 3.0193 1.1902
H 1.6014 1.3344 1.3787
H 1.9858 1.4018 -1.0656
H -2.2875 1.4743 -1.7713
H -2.1032 2.8720 -0.7199
H -2.7525 1.5428 1.2348
H -3.8598 0.9485 0.0007
H -2.3654 -0.8971 1.2311
H -2.3150 -0.9139 -0.5236
H -0.3777 0.4097 1.3948

Rotational constants (GHz): 0.694, 0.434, 0.384